# Calculated tautomeric equilibria (gas phase, 298.15 K, ±1.9 kJ/mol)

| tautomer A | tautomer B | ΔH (A to B) (kJ/mol) | ΔG (A to B) (kJ/mol) |
| --- | --- | --- | --- |
| N=C(O)c1ccc(O)cc1 | NC(=O)c1ccc(O)cc1 | -47.6 | -48.7 |
| NC(=O)C1C=CC(=O)C=C1 | NC(=O)c1ccc(O)cc1 | -84.3 | -82.0 |
| N=C(O)C1C=CC(=O)C=C1 | NC(=O)c1ccc(O)cc1 | -138.8 | -137.6 |
| NC(=O)C1=CCC(=O)C=C1 | NC(=O)c1ccc(O)cc1 | -77.9 | -74.9 |